Proton affinities, calculated (isolated molecules, 298.15 K, ±1.9 kJ/mol)

**O=CCC(=O)B(O)O**

{"ion_formed": "O=CCC(=[OH+])B(O)O", "atom": "O", "proton_affinity_kj_per_mol": 834.8}
{"ion_formed": "O=C(CC=[OH+])B(O)O", "atom": "O", "proton_affinity_kj_per_mol": 810.8}
{"ion_formed": "O=CCC(=O)B(O)[OH2+]", "atom": "O", "proton_affinity_kj_per_mol": 766.0}

**N=C(N)CC1CC1**

{"ion_formed": "NC(=[NH2+])CC1CC1", "atom": "N", "proton_affinity_kj_per_mol": 994.5}

**CCC(O)=CN(C)C**

{"ion_formed": "CCC(O)=C[NH+](C)C", "atom": "N", "proton_affinity_kj_per_mol": 960.6}

**O=C(O)CP**

{"ion_formed": "O=C(O)C[PH3+]", "atom": "P", "proton_affinity_kj_per_mol": 842.6}
{"ion_formed": "OC(=[OH+])CP", "atom": "O", "proton_affinity_kj_per_mol": 800.6}

**C1CC2CC2CS1**

{"ion_formed": "C1CC2CC2C[SH+]1", "atom": "S", "proton_affinity_kj_per_mol": 855.8}

**CC(=O)N=CBr**

{"ion_formed": "CC(=O)[NH+]=CBr", "atom": "N", "proton_affinity_kj_per_mol": 844.1}
{"ion_formed": "CC(=[OH+])N=CBr", "atom": "O", "proton_affinity_kj_per_mol": 818.5}

**OOc1ccccc1**

{"ion_formed": "O[OH+]c1ccccc1", "atom": "O", "proton_affinity_kj_per_mol": 734.5}

**COOC=CCC(C)C**

{"ion_formed": "CO[OH+]C=CCC(C)C", "atom": "O", "proton_affinity_kj_per_mol": 773.3}

**CSC1C=C1**

{"ion_formed": "C[SH+]C1C=C1", "atom": "S", "proton_affinity_kj_per_mol": 854.8}

**NCCC=NCC(N)=O**

{"ion_formed": "NC(=O)CN=CCC[NH3+]", "atom": "N", "proton_affinity_kj_per_mol": 997.4}
{"ion_formed": "NCCC=[NH+]CC(N)=O", "atom": "N", "proton_affinity_kj_per_mol": 978.7}

**OCCC1CCCC1O**

{"ion_formed": "OCCC1CCCC1[OH2+]", "atom": "O", "proton_affinity_kj_per_mol": 892.8}